# Conformers, computed (gas phase, atoms numbered as in the SMILES, hydrogens last, ±0.1 kcal/mol)

## C#CCC(=O)NCP(C)C

conformer,shape,relative energy (kcal/mol)
1,C2-C3-C4-O5 174°; C3-C4-N6-C7 178°; C4-N6-C7-P8 -99°; N6-C7-P8-C9 -52°,0.00
2,C2-C3-C4-O5 -175°; C3-C4-N6-C7 -178°; C4-N6-C7-P8 106°; N6-C7-P8-C9 -173°,0.67
3,C2-C3-C4-O5 172°; C3-C4-N6-C7 177°; C4-N6-C7-P8 -107°; N6-C7-P8-C9 71°,0.71

## C#CCCC(=O)NC

conformer,shape,relative energy (kcal/mol)
1,C2-C3-C4-C5 68°; C3-C4-C5-O6 59°; C4-C5-N7-C8 175°,0.00
2,C2-C3-C4-C5 -69°; C3-C4-C5-O6 -56°; C4-C5-N7-C8 -177°,0.09
3,C2-C3-C4-C5 -176°; C3-C4-C5-O6 30°; C4-C5-N7-C8 -175°,0.12
4,C2-C3-C4-C5 -179°; C3-C4-C5-O6 1°; C4-C5-N7-C8 -177°,0.20
5,C2-C3-C4-C5 180°; C3-C4-C5-O6 2°; C4-C5-N7-C8 7°,2.18

## C#CCCC(=O)NCC(C)C

conformer,shape,relative energy (kcal/mol)
1,C2-C3-C4-C5 66°; C3-C4-C5-O6 59°; C4-C5-N7-C8 173°; C5-N7-C8-C9 -80°; N7-C8-C9-C10 -63°,0.00
2,C2-C3-C4-C5 68°; C3-C4-C5-O6 52°; C4-C5-N7-C8 179°; C5-N7-C8-C9 -102°; N7-C8-C9-C10 62°,0.25
3,C2-C3-C4-C5 74°; C3-C4-C5-O6 108°; C4-C5-N7-C8 175°; C5-N7-C8-C9 -79°; N7-C8-C9-C10 -64°,0.36
4,C2-C3-C4-C5 -179°; C3-C4-C5-O6 0°; C4-C5-N7-C8 -178°; C5-N7-C8-C9 82°; N7-C8-C9-C10 62°,0.76
5,C2-C3-C4-C5 -180°; C3-C4-C5-O6 -2°; C4-C5-N7-C8 179°; C5-N7-C8-C9 101°; N7-C8-C9-C10 62°,1.07

## C#CCCC(=O)NCC(N)=O

conformer,shape,relative energy (kcal/mol)
1,C2-C3-C4-C5 60°; C3-C4-C5-O6 73°; C4-C5-N7-C8 169°; C5-N7-C8-C9 -78°; N7-C8-C9-N10 80°; hydrogen bond N10-H···O6 2.09 Å,0.00
2,C2-C3-C4-C5 62°; C3-C4-C5-O6 67°; C4-C5-N7-C8 173°; C5-N7-C8-C9 -80°; N7-C8-C9-N10 76°; hydrogen bond N10-H···O6 2.07 Å,0.04
3,C2-C3-C4-C5 -179°; C3-C4-C5-O6 -6°; C4-C5-N7-C8 -179°; C5-N7-C8-C9 -83°; N7-C8-C9-N10 69°; hydrogen bond N10-H···O6 2.05 Å,0.92